Conformers (calculated, isolated molecules, atoms numbered as in the SMILES, hydrogens last, machine-learned potential, ±0.1 kcal/mol)

C1CN[C@@H]2NCC[C@@H]3NCCC[C@@]23C1:

conformer: shape | relative energy (kcal/mol)
1: differs in other angles | 0.00
2: differs in other angles | 0.62
3: differs in other angles | 3.02
4: differs in other angles | 3.08
5: differs in other angles | 7.66

C1CN[C@@H]2NCC[C@H]3NCCC[C@]23C1:

1: differs in other angles | 0.00
2: differs in other angles | 0.71
3: differs in other angles | 3.12
4: differs in other angles | 5.39
5: differs in other angles | 7.65

C1CN[C@@H]2CCNC[C@@H]2C1:

1: differs in other angles | 0.00
2: differs in other angles | 0.87
3: differs in other angles | 1.45
4: differs in other angles | 2.70
5: differs in other angles | 3.01

C1CN[C@@H]2CCNC[C@H]2C1:

1: C5 on C4 equatorial; C8 on C9 equatorial; N3 on C4 equatorial; C10 on C9 equatorial | 0.00
2: C5 on C4 equatorial; C8 on C9 equatorial; N3 on C4 equatorial; C10 on C9 equatorial | 0.23
3: differs in other angles | 6.30
4: differs in other angles | 7.00

C1CN[C@@H]2CCNCC[C@@H]2C1:

1: C5 on C4 equatorial; C9 on C10 axial | 0.00
2: C5 on C4 axial; C9 on C10 equatorial | 1.97
3: C5 on C4 equatorial; C9 on C10 axial | 3.12
4: differs in other angles | 3.79
5: differs in other angles | 3.95

C1CN[C@@H]2CCNCN[C@H]2C1:

1: C5 on C4 equatorial; N9 on C10 equatorial | 0.00
2: C5 on C4 equatorial; N9 on C10 equatorial | 5.21
3: differs in other angles | 5.76
4: differs in other angles | 7.21
5: differs in other angles | 7.66